Computed bond dissociation enthalpy by substituent (isolated molecules, 298.15 K, ±2 kJ/mol):

substituent: molecule | product | bond dissociation enthalpy (kJ/mol)
ethyl: CCCC(=O)N(C)CSC | CCCC(=O)[N]C + [CH2]SC | 349
methylthio: CSCC(=O)N(C)CSC | C[N]C(=O)CSC + [CH2]SC | 350
vinyl: C=CCC(=O)N(C)CSC | C=CCC(=O)[N]C + [CH2]SC | 351
ethynyl: C#CCC(=O)N(C)CSC | C#CCC(=O)[N]C + [CH2]SC | 352
cyano: CSCN(C)C(=O)CC#N | [CH2]SC + C[N]C(=O)CC#N | 353
aminomethyl: CSCN(C)C(=O)CCN | [CH2]SC + C[N]C(=O)CCN | 353
hydroxymethyl: CSCN(C)C(=O)CCO | [CH2]SC + C[N]C(=O)CCO | 353
carboxy: CSCN(C)C(=O)CC(=O)O | [CH2]SC + C[N]C(=O)CC(=O)O | 354
formyl: CSCN(C)C(=O)CC=O | [CH2]SC + C[N]C(=O)CC=O | 355
carbamoyl: CSCN(C)C(=O)CC(N)=O | [CH2]SC + C[N]C(=O)CC(N)=O | 355
hydroxy: CSCN(C)C(=O)CO | [CH2]SC + C[N]C(=O)CO | 356
nitro: CSCN(C)C(=O)C[N+](=O)[O-] | [CH2]SC + C[N]C(=O)C[N+](=O)[O-] | 356

formyl: O=CCNC(=O)CC(F)(F)F | O=C[CH]NC(=O)CC(F)(F)F + [H] | 340
acetyl: CC(=O)CNC(=O)CC(F)(F)F | CC(=O)[CH]NC(=O)CC(F)(F)F + [H] | 346
methoxycarbonyl: COC(=O)CNC(=O)CC(F)(F)F | COC(=O)[CH]NC(=O)CC(F)(F)F + [H] | 357
cyano: N#CCNC(=O)CC(F)(F)F | N#C[CH]NC(=O)CC(F)(F)F + [H] | 357
carbamoyl: NC(=O)CNC(=O)CC(F)(F)F | NC(=O)[CH]NC(=O)CC(F)(F)F + [H] | 358
phenyl: O=C(CC(F)(F)F)NCc1ccccc1 | O=C(CC(F)(F)F)N[CH]c1ccccc1 + [H] | 360
benzyl: O=C(CC(F)(F)F)NCCc1ccccc1 | O=C(CC(F)(F)F)N[CH]Cc1ccccc1 + [H] | 393
trifluoromethyl: O=C(CC(F)(F)F)NCC(F)(F)F | O=C(CC(F)(F)F)N[CH]C(F)(F)F + [H] | 399
cyanomethyl: N#CCCNC(=O)CC(F)(F)F | N#CC[CH]NC(=O)CC(F)(F)F + [H] | 400
bromo: O=C(CC(F)(F)F)NCBr | O=C(CC(F)(F)F)N[CH]Br + [H] | 403
acetoxy: CC(=O)OCNC(=O)CC(F)(F)F | CC(=O)O[CH]NC(=O)CC(F)(F)F + [H] | 412
fluoro: O=C(CC(F)(F)F)NCF | O=C(CC(F)(F)F)N[CH]F + [H] | 416

dimethylamino: CC(=O)c1ccc(N(C)C)cc1 | CC(=O)c1c[c]c(N(C)C)cc1 + [H] | 465
tert-butyl: CC(=O)c1ccc(C(C)(C)C)cc1 | CC(=O)c1c[c]c(C(C)(C)C)cc1 + [H] | 466
acetyl: CC(=O)c1ccc(C(C)=O)cc1 | CC(=O)c1[c]cc(C(C)=O)cc1 + [H] | 468
isopropyl: CC(=O)c1ccc(C(C)C)cc1 | CC(=O)c1c[c]c(C(C)C)cc1 + [H] | 469
aminomethyl: CC(=O)c1ccc(CN)cc1 | CC(=O)c1c[c]c(CN)cc1 + [H] | 471
methyl: CC(=O)c1ccc(C)cc1 | CC(=O)c1c[c]c(C)cc1 + [H] | 471
mercapto: CC(=O)c1ccc(S)cc1 | CC(=O)c1c[c]c(S)cc1 + [H] | 472
amino: CC(=O)c1ccc(N)cc1 | CC(=O)c1c[c]c(N)cc1 + [H] | 474
trifluoromethyl: CC(=O)c1ccc(C(F)(F)F)cc1 | CC(=O)c1c[c]c(C(F)(F)F)cc1 + [H] | 478
methylsulfonyl: CC(=O)c1ccc(S(C)(=O)=O)cc1 | CC(=O)c1c[c]c(S(C)(=O)=O)cc1 + [H] | 478
chloro: CC(=O)c1ccc(Cl)cc1 | CC(=O)c1c[c]c(Cl)cc1 + [H] | 479
cyano: CC(=O)c1ccc(C#N)cc1 | CC(=O)c1c[c]c(C#N)cc1 + [H] | 479